Electron affinities of radicals (calculated, gas phase, 298.15 K, ±1.8 kJ/mol)

radical: anion | electron affinity (kJ/mol)
CCNC([NH])=S: CCNC([NH-])=S | 266
CC[N]C(N)=S: CC[N-]C(N)=S | 269
[O]CCc1nnns1: [O-]CCc1nnns1 | 304